Computed geometry (isolated molecules, Å, at the energy minimum)

16
C4H8N4
C -0.522 0.781 0.270
H 0.687 -1.837 -1.854
N 0.269 3.137 0.628
C -0.260 -1.726 0.074
H -1.239 -1.874 0.528
N 1.575 1.148 0.889
H 1.078 3.553 1.065
C -0.301 -1.981 -1.422
H 0.450 -2.384 0.567
H -0.623 -3.003 -1.618
N 1.435 -0.148 0.738
H -1.553 0.814 -0.028
C 0.395 1.749 0.609
H -0.996 -1.303 -1.913
H -0.571 3.452 1.085
N 0.176 -0.377 0.380
SMILES: CCn1cc(N)nn1

40
C14H22N2OS
C -0.422 -1.292 1.462
H 1.521 -0.605 0.820
S 3.497 2.094 0.708
C 0.850 1.341 -0.667
C 0.531 -0.190 1.038
H -2.209 -3.102 -0.809
H 3.757 4.311 -0.387
H 0.050 -3.293 0.680
N 0.060 -0.895 3.856
H 0.372 0.360 -4.034
H -1.362 0.021 -3.945
N 0.467 1.968 -1.832
C -0.503 -2.401 0.382
H -0.893 -0.670 4.112
H -2.333 -1.190 2.493
C -0.694 1.576 -2.607
H -2.370 -3.355 0.927
H -3.698 -1.317 0.509
H 1.110 -2.217 2.653
H 4.638 3.042 -1.292
O 0.015 0.418 -0.149
H -1.909 0.321 1.690
C -0.478 0.273 -3.360
H 0.503 -1.267 4.685
H -0.284 -0.538 -2.661
H -1.542 1.486 -1.928
H -0.061 -2.035 -0.546
C 1.444 2.866 -2.243
H -0.525 -2.776 2.994
C 2.437 2.793 -1.306
C -2.618 -1.288 0.370
C -1.994 -2.666 0.165
H 0.630 0.564 1.821
H -2.401 -0.656 -0.493
H -0.906 2.392 -3.295
C 2.075 1.846 -0.327
H 1.301 3.446 -3.137
C -1.874 -0.763 1.597
C 0.078 -1.883 2.780
C 3.740 3.278 -0.725
SMILES: CCn1cc2c(c1OCC1(CN)CCCC1)SC2